Calculated positions (Å) and forces (eV/Å, ±0.009), one bond to hydrogen stretched or pressed. Atoms in the order of the SMILES, hydrogens last

molecule,bond,relaxed length (Å),length (Å),"force on H, away from its neighbour (eV/Å)",energy above the relaxed shape (eV)
O=C[C@@H](/C=C/c1ccc(Cl)cc1)B(O)O,C4–H18,1.086,1.193,-2.732,0.165
CN(C)C[C@@H](C#N)c1ccco1,C4–H20,1.099,1.429,-4.042,0.913
C=C[C@@H](OC(=O)Cc1ccncc1)P(C)C,C1–H18,1.079,0.950,6.699,0.381

O=C[C@@H](/C=C/c1ccc(Cl)cc1)B(O)O:

atom,x (Å),y (Å),z (Å),Fx (eV/Å),Fy (eV/Å),Fz (eV/Å)
O1,3.982,1.191,-1.876,-0.022,-0.009,0.012
C2,2.846,0.827,-1.656,0.058,0.010,0.001
C3,2.321,0.535,-0.272,-0.005,-0.102,-0.042
C4,0.921,0.009,-0.280,-0.269,-2.313,-0.882
C5,-0.138,0.698,0.156,-0.052,-0.139,-0.044
C6,-1.525,0.223,0.188,-0.022,0.015,-0.005
C7,-1.863,-1.130,0.078,-0.027,-0.026,0.008
C8,-3.188,-1.539,0.088,0.013,0.046,-0.002
C9,-4.195,-0.588,0.216,-0.001,-0.023,0.006
Cl10,-5.849,-1.097,0.230,0.003,0.004,0.002
C11,-3.890,0.758,0.346,-0.009,0.016,-0.009
C12,-2.558,1.152,0.333,0.008,-0.016,0.005
B13,3.364,-0.363,0.547,-0.011,-0.014,0.007
O14,4.700,-0.238,0.378,0.000,0.027,-0.019
O15,2.863,-1.248,1.446,0.005,0.015,-0.006
H16,2.137,0.700,-2.490,-0.025,-0.004,-0.013
H17,2.342,1.505,0.242,-0.022,0.012,0.007
H18,0.772,-1.098,-0.700,0.342,2.539,0.949
H19,0.016,1.711,0.515,0.031,0.003,0.002
H20,-1.086,-1.877,0.003,-0.006,0.005,0.005
H21,-3.446,-2.584,0.007,-0.003,-0.019,-0.002
H22,-4.684,1.483,0.453,0.009,-0.009,0.000
H23,-2.316,2.202,0.432,0.000,0.012,0.000
H24,4.901,0.385,-0.334,-0.005,-0.019,0.014
H25,3.563,-1.716,1.907,0.008,-0.010,0.006

CN(C)C[C@@H](C#N)c1ccco1:

atom,x (Å),y (Å),z (Å),Fx (eV/Å),Fy (eV/Å),Fz (eV/Å)
C1,-0.650,-1.629,2.136,-0.108,-0.072,0.005
N2,-0.610,-0.192,1.932,0.618,-0.080,-0.421
C3,-0.060,0.464,3.105,0.044,0.054,0.072
C4,0.142,0.154,0.744,2.296,-1.818,0.053
C5,-0.697,-0.028,-0.533,0.312,-0.285,0.000
C6,-1.825,0.906,-0.531,0.013,0.047,0.026
N7,-2.691,1.672,-0.551,0.006,-0.007,0.006
C8,0.122,0.175,-1.764,0.036,-0.023,-0.015
C9,0.149,1.125,-2.729,-0.005,0.019,-0.010
C10,1.198,0.744,-3.629,-0.007,0.033,-0.027
C11,1.720,-0.403,-3.136,-0.034,0.014,0.018
O12,1.076,-0.769,-1.993,-0.019,-0.014,-0.033
H13,-1.269,-1.854,3.002,-0.029,0.010,0.007
H14,0.353,-2.051,2.304,-0.007,0.082,-0.041
H15,-1.090,-2.128,1.274,0.016,0.008,0.011
H16,-0.665,0.212,3.975,-0.005,-0.002,-0.019
H17,0.979,0.162,3.308,-0.036,-0.021,-0.040
H18,-0.088,1.543,2.969,-0.002,-0.004,0.000
H19,0.436,1.203,0.802,0.245,-0.159,0.006
H20,1.333,-0.624,0.606,-3.342,2.240,0.394
H21,-1.105,-1.040,-0.550,-0.012,-0.001,-0.001
H22,-0.503,1.978,-2.794,0.006,-0.006,0.000
H23,1.513,1.256,-4.520,0.000,-0.004,0.008
H24,2.509,-1.055,-3.458,0.016,-0.013,-0.002

C=C[C@@H](OC(=O)Cc1ccncc1)P(C)C:

atom,x (Å),y (Å),z (Å),Fx (eV/Å),Fy (eV/Å),Fz (eV/Å)
C1,-0.964,3.553,1.214,-4.384,3.315,-3.425
C2,-1.330,3.173,-0.010,-0.100,0.106,-0.027
C3,-0.820,1.971,-0.732,-0.012,0.015,-0.014
O4,0.207,1.337,0.055,-0.009,0.018,0.046
C5,1.360,1.040,-0.567,0.018,-0.027,0.023
O6,1.612,1.294,-1.715,0.003,0.011,-0.032
C7,2.277,0.283,0.368,-0.012,0.014,0.037
C8,1.828,-1.153,0.436,0.023,-0.011,-0.036
C9,0.983,-1.605,1.443,-0.020,-0.013,0.029
C10,0.543,-2.923,1.414,0.006,-0.011,-0.021
N11,0.882,-3.801,0.466,0.000,0.031,0.024
C12,1.699,-3.358,-0.494,0.025,-0.035,-0.047
C13,2.194,-2.061,-0.554,-0.029,0.018,0.032
P14,-2.227,0.811,-1.126,0.002,0.000,0.000
C15,-2.563,0.158,0.554,-0.014,-0.003,-0.029
C16,-1.273,-0.592,-1.823,0.000,-0.009,0.021
H17,-1.390,4.436,1.666,-0.058,0.021,-0.072
H18,-0.320,3.063,1.712,4.540,-3.447,3.519
H19,-2.071,3.742,-0.559,0.008,-0.020,-0.017
H20,-0.384,2.264,-1.689,-0.004,0.001,-0.001
H21,3.285,0.353,-0.032,0.011,0.006,-0.010
H22,2.240,0.738,1.356,0.001,-0.010,-0.015
H23,0.663,-0.943,2.236,0.003,0.000,-0.006
H24,-0.117,-3.294,2.188,-0.001,0.003,0.007
H25,1.970,-4.077,-1.256,-0.011,0.018,0.023
H26,2.842,-1.760,-1.365,0.007,-0.003,-0.011
H27,-3.296,-0.644,0.472,0.006,0.003,0.003
H28,-1.660,-0.229,1.024,0.016,-0.014,0.011
H29,-2.986,0.944,1.176,-0.011,0.013,0.010
H30,-1.969,-1.393,-2.071,0.002,0.002,0.000
H31,-0.771,-0.280,-2.737,0.004,0.003,-0.012
H32,-0.534,-0.981,-1.121,-0.006,0.005,-0.009